Bond lengths and angles, computed (isolated molecules, atoms numbered as in the SMILES, hydrogens last)

NS(=O)(=O)COC(=O)c1ccnc(C(=O)O)c1S

bond: length (Å)
- N1-S2: 1.633
- S2=O3: 1.425
- S2=O4: 1.425
- S2-C5: 1.787
- C5-O6: 1.410
- O6-C7: 1.359
- C7=O8: 1.200
- C7-C9: 1.488
- C9:C10: 1.389
- C10:C11: 1.384
- C11:N12: 1.326
- N12:C13: 1.336
- C13-C14: 1.514
- C14=O15: 1.208
- C14-O16: 1.326
- C13:C17: 1.415
- C17-S18: 1.746
- C17:C9: 1.415

angle: value (degrees)
- N1-S2-O3: 110.7
- N1-S2-O4: 106.5
- N1-S2-C5: 102.2
- O3-S2-O4: 122.3
- O3-S2-C5: 104.9
- O4-S2-C5: 108.5
- S2-C5-O6: 110.2
- C5-O6-C7: 115.9
- O6-C7-O8: 123.6
- O6-C7-C9: 110.9
- O8-C7-C9: 125.5
- C7-C9-C10: 118.8
- C7-C9-C17: 121.0
- C10-C9-C17: 120.2

NS(=O)(=O)COC(=O)c1nn[nH]n1

bond: length (Å)
- N1-S2: 1.624
- S2=O3: 1.423
- S2=O4: 1.423
- S2-C5: 1.792
- C5-O6: 1.416
- O6-C7: 1.353
- C7=O8: 1.194
- C7-C9: 1.481
- C9:N10: 1.354
- N10:N11: 1.305
- N11:N12: 1.323
- N12:N13: 1.315
- N13:C9: 1.326

angle: value (degrees)
- N1-S2-O3: 107.5
- N1-S2-O4: 106.7
- N1-S2-C5: 105.8
- O3-S2-O4: 123.2
- O3-S2-C5: 106.3
- O4-S2-C5: 106.2
- S2-C5-O6: 107.0
- C5-O6-C7: 116.2
- O6-C7-O8: 125.8
- O6-C7-C9: 109.3
- O8-C7-C9: 124.9
- C7-C9-N10: 124.4
- C7-C9-N13: 122.7
- N10-C9-N13: 112.8

NS(=O)(=O)COC(=O)n1ncc(S(N)(=O)=O)c1O

bond: length (Å)
- N1-S2: 1.627
- S2=O3: 1.425
- S2=O4: 1.424
- S2-C5: 1.787
- C5-O6: 1.419
- O6-C7: 1.326
- C7=O8: 1.210
- C7-N9: 1.382
- N9:N10: 1.379
- N10:C11: 1.312
- C11:C12: 1.422
- C12-S13: 1.741
- S13-N14: 1.629
- S13=O15: 1.421
- S13=O16: 1.423
- C12:C17: 1.368
- C17-O18: 1.322
- C17:N9: 1.378

angle: value (degrees)
- N1-S2-O3: 108.6
- N1-S2-O4: 108.2
- N1-S2-C5: 102.9
- O3-S2-O4: 123.3
- O3-S2-C5: 106.4
- O4-S2-C5: 105.5
- S2-C5-O6: 108.8
- C5-O6-C7: 115.5
- O6-C7-O8: 126.5
- O6-C7-N9: 111.8
- O8-C7-N9: 121.7
- C7-N9-N10: 124.0
- C7-N9-C17: 123.9
- N10-N9-C17: 112.1

NS(=O)(=O)COC1(S(=O)(=O)C/C=N/c2nnno2)CC1

bond: length (Å)
- N1-S2: 1.624
- S2=O3: 1.424
- S2=O4: 1.427
- S2-C5: 1.781
- C5-O6: 1.418
- O6-C7: 1.385
- C7-S8: 1.773
- S8=O9: 1.431
- S8=O10: 1.433
- S8-C11: 1.792
- C11-C12: 1.488
- C12=N13: 1.279
- N13-C14: 1.380
- C14:N15: 1.303
- N15:N16: 1.369
- N16:N17: 1.252
- N17:O18: 1.412
- C7-C19: 1.496
- C19-C20: 1.503
- C20-C7: 1.501
- O18:C14: 1.323

angle: value (degrees)
- N1-S2-O3: 109.0
- N1-S2-O4: 108.4
- N1-S2-C5: 103.2
- O3-S2-O4: 122.5
- O3-S2-C5: 107.5
- O4-S2-C5: 104.6
- S2-C5-O6: 108.2
- C5-O6-C7: 114.0
- O6-C7-S8: 112.8
- O6-C7-C19: 117.8
- O6-C7-C20: 121.7
- S8-C7-C19: 116.9
- S8-C7-C20: 117.7
- C19-C7-C20: 60.2

NS(=O)(=O)COc1ccc(N[C@H](CO)[C@H]2OC[C@](F)(Cl)[C@H]2Cl)s1

bond: length (Å)
- N1-S2: 1.633
- S2=O3: 1.427
- S2=O4: 1.427
- S2-C5: 1.791
- C5-O6: 1.401
- O6-C7: 1.367
- C7:C8: 1.355
- C8:C9: 1.434
- C9:C10: 1.363
- C10-N11: 1.401
- N11-C12: 1.455
- C12-C13: 1.531
- C13-O14: 1.410
- C12-C15: 1.517
- C15-O16: 1.436
- O16-C17: 1.423
- C17-C18: 1.522
- C18-F19: 1.350
- C18-Cl20: 1.781
- C18-C21: 1.530
- C21-Cl22: 1.776
- C10:S23: 1.736
- S23:C7: 1.735
- C21-C15: 1.525

angle: value (degrees)
- N1-S2-O3: 107.9
- N1-S2-O4: 108.5
- N1-S2-C5: 102.7
- O3-S2-O4: 122.2
- O3-S2-C5: 105.6
- O4-S2-C5: 108.2
- S2-C5-O6: 112.1
- C5-O6-C7: 116.4
- O6-C7-C8: 131.2
- O6-C7-S23: 116.1
- C8-C7-S23: 112.7
- C7-C8-C9: 111.9
- C8-C9-C10: 113.0
- C9-C10-N11: 130.1

NS(=O)(=O)COc1ccc(N[C@H](CO)[C@H]2OC[C@](F)(Cl)[C@@H]2Cl)s1

bond: length (Å)
- N1-S2: 1.627
- S2=O3: 1.424
- S2=O4: 1.425
- S2-C5: 1.796
- C5-O6: 1.406
- O6-C7: 1.370
- C7:C8: 1.356
- C8:C9: 1.432
- C9:C10: 1.365
- C10-N11: 1.394
- N11-C12: 1.457
- C12-C13: 1.529
- C13-O14: 1.419
- C12-C15: 1.526
- C15-O16: 1.434
- O16-C17: 1.415
- C17-C18: 1.520
- C18-F19: 1.358
- C18-Cl20: 1.765
- C18-C21: 1.523
- C21-Cl22: 1.769
- C10:S23: 1.737
- S23:C7: 1.735
- C21-C15: 1.530

angle: value (degrees)
- N1-S2-O3: 107.3
- N1-S2-O4: 106.6
- N1-S2-C5: 105.6
- O3-S2-O4: 122.4
- O3-S2-C5: 105.9
- O4-S2-C5: 107.9
- S2-C5-O6: 110.9
- C5-O6-C7: 116.4
- O6-C7-C8: 130.8
- O6-C7-S23: 116.6
- C8-C7-S23: 112.6
- C7-C8-C9: 112.0
- C8-C9-C10: 113.0
- C9-C10-N11: 128.8